Isomers of C14H15ClO3 (computed, gas phase, 298.15 K, from a machine-learned potential, ±3 kJ/mol)

isomer: ΔH relative to the lowest isomer listed (kJ/mol)
C=C[C@@H](CC(C)=O)OC(=O)Cc1ccc(Cl)cc1: 0
C=C[C@@H](CC(=O)O)OC/C=C/c1ccc(Cl)cc1: 65
C=C[C@@H](OC/C=C\CC(=O)O)c1ccc(Cl)cc1: 76
C=C[C@@H](OC/C=C/C(=O)OC)c1ccc(Cl)cc1: 116